**Conformers, calculated (isolated molecules, atoms numbered as in the SMILES, hydrogens last, machine-learned potential, ±0.1 kcal/mol)**

CCC(=O)C(C)=O:

| conformer | shape | relative energy (kcal/mol) |
| --- | --- | --- |
| 1 | C1-C2-C3-O4 -1°; C2-C3-C5-C6 -180° | 0.00 |
| 2 | C1-C2-C3-O4 100°; C2-C3-C5-C6 177° | 0.90 |

OB(O)c1nc2c(NCc3cccnc3)cccc2[nH]1:

| conformer | shape | relative energy (kcal/mol) |
| --- | --- | --- |
| 1 | H21-O1-B2-O3 0°; O1-B2-O3-H22 -180°; O1-B2-C4-N5 -179°; C6-C7-N8-C9 164°; C7-N8-C9-C10 80° | 0.00 |
| 2 | H21-O1-B2-O3 0°; O1-B2-O3-H22 180°; O1-B2-C4-N5 179°; C6-C7-N8-C9 -166°; C7-N8-C9-C10 62° | 0.28 |
| 3 | H21-O1-B2-O3 0°; O1-B2-O3-H22 180°; O1-B2-C4-N5 180°; C6-C7-N8-C9 -164°; C7-N8-C9-C10 62° | 0.29 |
| 4 | H21-O1-B2-O3 180°; O1-B2-O3-H22 0°; O1-B2-C4-N5 0°; C6-C7-N8-C9 -162°; C7-N8-C9-C10 62° | 0.86 |
| 5 | H21-O1-B2-O3 0°; O1-B2-O3-H22 -179°; O1-B2-C4-N5 -179°; C6-C7-N8-C9 162°; C7-N8-C9-C10 -170° | 0.98 |

CSCC(=O)CS(C)(=O)=O:

| conformer | shape | relative energy (kcal/mol) |
| --- | --- | --- |
| 1 | C1-S2-C3-C4 -69°; S2-C3-C4-O5 101°; C3-C4-C6-S7 -93°; C4-C6-S7-C8 -69° | 0.00 |
| 2 | C1-S2-C3-C4 -62°; S2-C3-C4-O5 113°; C3-C4-C6-S7 131°; C4-C6-S7-C8 70° | 1.16 |
| 3 | C1-S2-C3-C4 -102°; S2-C3-C4-O5 -132°; C3-C4-C6-S7 87°; C4-C6-S7-C8 68° | 1.84 |
| 4 | C1-S2-C3-C4 -69°; S2-C3-C4-O5 98°; C3-C4-C6-S7 -69°; C4-C6-S7-C8 -173° | 2.67 |
| 5 | C1-S2-C3-C4 -69°; S2-C3-C4-O5 5°; C3-C4-C6-S7 91°; C4-C6-S7-C8 66° | 2.72 |

ON[C@@H](O)[C@@H]1[C@@H](O)[C@@H]2CCS[C@H]2CC[C@@H]1NO:

| conformer | shape | relative energy (kcal/mol) |
| --- | --- | --- |
| 1 | H18-O1-N2-C3 122°; O1-N2-C3-O4 57°; N2-C3-O4-H21 -53°; N2-C3-C5-C6 89°; C5-C6-O7-H24 -166°; hydrogen bond O17-H···O4 1.88 Å | 0.00 |
| 2 | H18-O1-N2-C3 123°; O1-N2-C3-O4 52°; N2-C3-O4-H21 -55°; N2-C3-C5-C6 -177°; C5-C6-O7-H24 -57°; hydrogen bond O7-H···O4 2.05 Å | 1.48 |
| 3 | H18-O1-N2-C3 91°; O1-N2-C3-O4 147°; N2-C3-O4-H21 62°; N2-C3-C5-C6 179°; C5-C6-O7-H24 -60°; hydrogen bond O7-H···O4 2.03 Å | 1.80 |
| 4 | H18-O1-N2-C3 -130°; O1-N2-C3-O4 65°; N2-C3-O4-H21 -59°; N2-C3-C5-C6 -60°; C5-C6-O7-H24 -62° | 3.39 |
| 5 | H18-O1-N2-C3 134°; O1-N2-C3-O4 155°; N2-C3-O4-H21 81°; N2-C3-C5-C6 87°; C5-C6-O7-H24 -81° | 5.37 |